Isomers, computed (gas phase, 298.15 K):

C12H13F2NO2 (±3 kJ/mol):

isomer: enthalpy above the lowest of these (kJ/mol)
O=C(O)c1c(CC(F)F)ccc2c1CCCN2: 0.0
O=C(Cc1ccc(C(F)F)cn1)[C@H]1CCCO1: 137.9
COC(CC(F)F)(OC)c1ccc(C#N)cc1: 165.9
COC(Cc1ccc(C#N)cc1)(OC)C(F)F: 181.5
NC(=O)[C@]1(F)C[C@@H]1Cc1oc(F)c2c1CCC2: 204.7
C=C[C@H](COc1cncc(C(F)F)c1)C(C)=O: 206.9

C15H18S (±1.1 kJ/mol):

C=C[C@H](S/C=C\Cc1ccccc1)C1CC1: 0.0
C=C[C@H](S/C=C/Cc1ccccc1)C1CC1: 2.9

C13H9N3O (±3 kJ/mol):

N#Cc1ccc(-c2ncccc2C(N)=O)cc1: 0.0
N#Cc1cccc(C(=O)Nc2cccnc2)c1: 30.1
c1coc(-c2ccnc(-c3ccncc3)n2)c1: 91.7
c1coc(-c2nccc(-c3ccncc3)n2)c1: 104.3
CC(=O)c1cnnc2ccc3cnccc3c12: 127.2
c1ccc(Oc2cccc3nnncc23)cc1: 234.9

C15H20N2O2 (±1.2 kJ/mol):

C[C@H]1CCON[C@@H](OCc2ccc3cc[nH]c3c2)C1: 0.0
C[C@H]1CCON[C@H](OCc2ccc3cc[nH]c3c2)C1: 6.8

C8H9O5P (±3 kJ/mol):

CC(=O)c1cccc(OP(=O)(O)O)c1: 0.0
O=P(O)(O)Oc1cccc([C@H]2CO2)c1: 125.5

C15H23FNO3PS (±1.3 kJ/mol):

CCOC[P@](C)[C@]1(F)CC[C@H](C(=O)Nc2cccs2)CCO1: 0.0
CCOC[P@](C)[C@@]1(F)CC[C@@H](C(=O)Nc2cccs2)CCO1: 6.8
CCOC[P@](C)[C@]1(F)CC[C@@H](C(=O)Nc2cccs2)CCO1: 15.1
CCOC[P@](C)[C@@]1(F)CC[C@H](C(=O)Nc2cccs2)CCO1: 17.4

C10H17N5O2 (±1.1 kJ/mol):

CO[C@]1(NCc2cncn2/C=N\O)CCCN1: 0.0
CO[C@]1(NCc2cncn2/C=N/O)CCCN1: 7.3

C7H10FN3OS (±1 kJ/mol):

C[C@]1(C#N)[C@H](N/C=N\O)CS[C@@H]1F: 0.0
C[C@]1(C#N)[C@H](N/C=N/O)CS[C@@H]1F: 6.7
C[C@]1(C#N)[C@@H](N/C=N/O)CS[C@H]1F: 9.2
C[C@]1(C#N)[C@H](N/C=N/O)CS[C@H]1F: 15.0